Torsional energies of C=CC[C@@H](C)Br (calculated, gas phase, the rest relaxed at each angle, atoms numbered as in the SMILES, hydrogens last, machine-learned potential, ±0.4 kJ/mol)

C1-C2-C3-C4 angle (degrees)  energy (kJ/mol)
-150                         4.3
-120                         0.0
-90                          3.5
-60                          14.7
-30                          14.6
0                            6.3
30                           7.0
60                           7.5
90                           2.7
120                          1.7
150                          6.9
180                          10.4